Calculated reaction energies (isolated molecules, 298.15 K, machine-learned potential, ±3 kJ/mol)

| reaction | type | reaction enthalpy (kJ/mol) | Gibbs energy of reaction (kJ/mol) |
| --- | --- | --- | --- |
| COC(CO)CCC#N + C = CCO + COCCCC#N | exchange of groups with methane | 21 | 13 |
| COC(CO)CCC#N + C = CCCC#N + COCCO | exchange of groups with methane | 20 | 12 |
| COC(CO)CCC#N = COC(C=O)CCC#N + [H][H] | loss of hydrogen from the alcohol | 80 | 44 |
| COC(CO)CCC#N + ClCl = COC(CO)CC(Cl)C#N + Cl | chlorination of a saturated carbon | -106 | -102 |
| COC(CO)CCC#N + O = COC(CO)CCC(N)=O | addition of water to the C≡N bond | -76 | -27 |
| COC(CO)CCC#N = C=C(CCC#N)OC + O | loss of water | 13 | -32 |
| COC(CO)CCC#N + ClCl = COC(Cl)(CO)CCC#N + Cl | chlorination of a saturated carbon | -146 | -137 |